# Dissociation curves, calculated (isolated molecules, molecules kept rigid in the shapes that they have in contact, zero with the same shapes far apart, machine-learned potential, ±0.004 eV)

## C/N=C(/C)CCl and Fc1ccccc1, C···C

| distance (Å) | energy (eV) |
| --- | --- |
| 3.02 | -0.084 |
| 3.22 | -0.173 |
| 3.42 | -0.193 |
| 3.62 | -0.182 |
| 3.82 | -0.159 |
| 4.12 | -0.122 |
| 4.42 | -0.092 |
| 4.92 | -0.056 |
| 5.42 | -0.035 |
| 6.42 | -0.015 |
| 7.42 | -0.008 |
| 9.42 | -0.003 |

## C#N and O=c1cc[nH]c(=O)[nH]1, H···O

| distance (Å) | energy (eV) |
| --- | --- |
| 1.60 | -0.124 |
| 1.80 | -0.260 |
| 2.00 | -0.290 |
| 2.20 | -0.274 |
| 2.40 | -0.242 |
| 2.70 | -0.190 |
| 3.00 | -0.146 |
| 3.50 | -0.095 |
| 4.00 | -0.064 |
| 5.00 | -0.033 |
| 6.00 | -0.019 |
| 8.00 | -0.008 |

## c1ccsc1 and c1ccc2ccccc2c1, C···C

| distance (Å) | energy (eV) |
| --- | --- |
| 3.21 | -0.088 |
| 3.41 | -0.161 |
| 3.61 | -0.179 |
| 3.81 | -0.169 |
| 4.01 | -0.150 |
| 4.31 | -0.117 |
| 4.61 | -0.089 |
| 5.11 | -0.055 |
| 5.61 | -0.035 |
| 6.61 | -0.015 |
| 7.61 | -0.008 |
| 9.61 | -0.002 |

## C=CCC(=N)N and C#N, N···H

| distance (Å) | energy (eV) |
| --- | --- |
| 1.63 | -0.188 |
| 1.83 | -0.331 |
| 2.03 | -0.363 |
| 2.23 | -0.344 |
| 2.43 | -0.306 |
| 2.73 | -0.243 |
| 3.03 | -0.189 |
| 3.53 | -0.124 |
| 4.03 | -0.084 |
| 5.03 | -0.043 |
| 6.03 | -0.025 |
| 8.03 | -0.011 |

## C=C[C@@H](Cl)C=O and COC=O, Cl···C

| distance (Å) | energy (eV) |
| --- | --- |
| 3.47 | -0.098 |
| 3.67 | -0.182 |
| 3.87 | -0.201 |
| 4.07 | -0.190 |
| 4.27 | -0.169 |
| 4.57 | -0.133 |
| 4.87 | -0.102 |
| 5.37 | -0.066 |
| 5.87 | -0.043 |
| 6.87 | -0.021 |
| 7.87 | -0.011 |
| 9.87 | -0.005 |

## BrN1CCCO1 and CC(N)=O, O···C

| distance (Å) | energy (eV) |
| --- | --- |
| 2.60 | -0.179 |
| 2.80 | -0.292 |
| 3.00 | -0.318 |
| 3.20 | -0.303 |
| 3.40 | -0.271 |
| 3.70 | -0.219 |
| 4.00 | -0.173 |
| 4.50 | -0.116 |
| 5.00 | -0.080 |
| 6.00 | -0.042 |
| 7.00 | -0.025 |
| 9.00 | -0.011 |